## Bond strengths, computed (gas phase, 298.15 K, machine-learned potential, ±0.02 eV)

### C=CCOC(=O)CCC(=O)O

{"bond": "C-O", "radicals_formed": "[CH2]C=C + [O]C(=O)CCC(=O)O", "bond_dissociation_enthalpy_ev": 3.258}
{"bond": "C-H", "radicals_formed": "C=C[CH]OC(=O)CCC(=O)O + [H]", "bond_dissociation_enthalpy_ev": 3.620}
{"bond": "C-C", "radicals_formed": "[CH2]C(=O)OCC=C + [CH2]C(=O)O", "bond_dissociation_enthalpy_ev": 3.627}
{"bond": "C-C", "radicals_formed": "[CH2]CC(=O)OCC=C + O=[C]O", "bond_dissociation_enthalpy_ev": 4.073}
{"bond": "C-C", "radicals_formed": "C=CCO[C]=O + [CH2]CC(=O)O", "bond_dissociation_enthalpy_ev": 4.098}
{"bond": "C-H", "radicals_formed": "C=CCOC(=O)[CH]CC(=O)O + [H]", "bond_dissociation_enthalpy_ev": 4.155}
{"bond": "C-H", "radicals_formed": "C=CCOC(=O)C[CH]C(=O)O + [H]", "bond_dissociation_enthalpy_ev": 4.198}
{"bond": "C-C", "radicals_formed": "[CH]=C + [CH2]OC(=O)CCC(=O)O", "bond_dissociation_enthalpy_ev": 4.322}
{"bond": "C-O", "radicals_formed": "C=CC[O] + O=[C]CCC(=O)O", "bond_dissociation_enthalpy_ev": 4.389}
{"bond": "C-H", "radicals_formed": "C=[C]COC(=O)CCC(=O)O + [H]", "bond_dissociation_enthalpy_ev": 4.767}
{"bond": "C-O", "radicals_formed": "C=CCOC(=O)CC[C]=O + [OH]", "bond_dissociation_enthalpy_ev": 4.777}
{"bond": "O-H", "radicals_formed": "C=CCOC(=O)CCC([O])=O + [H]", "bond_dissociation_enthalpy_ev": 4.789}
{"bond": "C-H", "radicals_formed": "[CH]=CCOC(=O)CCC(=O)O + [H]", "bond_dissociation_enthalpy_ev": 4.828}

### C=CCOC(=O)CCC(C)=O

{"bond": "C-O", "radicals_formed": "[CH2]C=C + CC(=O)CCC([O])=O", "bond_dissociation_enthalpy_ev": 3.249}
{"bond": "C-C", "radicals_formed": "[CH2]C(=O)OCC=C + [CH2]C(C)=O", "bond_dissociation_enthalpy_ev": 3.571}
{"bond": "C-H", "radicals_formed": "C=C[CH]OC(=O)CCC(C)=O + [H]", "bond_dissociation_enthalpy_ev": 3.620}
{"bond": "C-C", "radicals_formed": "[CH2]CC(=O)OCC=C + C[C]=O", "bond_dissociation_enthalpy_ev": 3.699}
{"bond": "C-C", "radicals_formed": "C=CCOC(=O)CC[C]=O + [CH3]", "bond_dissociation_enthalpy_ev": 3.727}
{"bond": "C-H", "radicals_formed": "C=CCOC(=O)C[CH]C(C)=O + [H]", "bond_dissociation_enthalpy_ev": 4.072}
{"bond": "C-C", "radicals_formed": "C=CCO[C]=O + [CH2]CC(C)=O", "bond_dissociation_enthalpy_ev": 4.125}
{"bond": "C-H", "radicals_formed": "C=CCOC(=O)[CH]CC(C)=O + [H]", "bond_dissociation_enthalpy_ev": 4.158}
{"bond": "C-H", "radicals_formed": "[CH2]C(=O)CCC(=O)OCC=C + [H]", "bond_dissociation_enthalpy_ev": 4.197}
{"bond": "C-C", "radicals_formed": "[CH]=C + [CH2]OC(=O)CCC(C)=O", "bond_dissociation_enthalpy_ev": 4.322}
{"bond": "C-O", "radicals_formed": "C=CC[O] + CC(=O)CC[C]=O", "bond_dissociation_enthalpy_ev": 4.387}
{"bond": "C-H", "radicals_formed": "C=[C]COC(=O)CCC(C)=O + [H]", "bond_dissociation_enthalpy_ev": 4.758}
{"bond": "C-H", "radicals_formed": "[CH]=CCOC(=O)CCC(C)=O + [H]", "bond_dissociation_enthalpy_ev": 4.831}

### C=CCOC(=O)CCCO

{"bond": "C-O", "radicals_formed": "[CH2]C=C + [O]C(=O)CCCO", "bond_dissociation_enthalpy_ev": 3.232}
{"bond": "C-H", "radicals_formed": "C=C[CH]OC(=O)CCCO + [H]", "bond_dissociation_enthalpy_ev": 3.631}
{"bond": "C-C", "radicals_formed": "[CH2]C(=O)OCC=C + [CH2]CO", "bond_dissociation_enthalpy_ev": 3.797}
{"bond": "C-C", "radicals_formed": "[CH2]CC(=O)OCC=C + [CH2]O", "bond_dissociation_enthalpy_ev": 3.807}
{"bond": "C-H", "radicals_formed": "C=CCOC(=O)CC[CH]O + [H]", "bond_dissociation_enthalpy_ev": 4.046}
{"bond": "C-H", "radicals_formed": "C=CCOC(=O)[CH]CCO + [H]", "bond_dissociation_enthalpy_ev": 4.077}
{"bond": "C-C", "radicals_formed": "C=CCO[C]=O + [CH2]CCO", "bond_dissociation_enthalpy_ev": 4.121}
{"bond": "C-O", "radicals_formed": "[CH2]CCC(=O)OCC=C + [OH]", "bond_dissociation_enthalpy_ev": 4.143}
{"bond": "C-H", "radicals_formed": "C=CCOC(=O)C[CH]CO + [H]", "bond_dissociation_enthalpy_ev": 4.305}
{"bond": "C-C", "radicals_formed": "[CH]=C + [CH2]OC(=O)CCCO", "bond_dissociation_enthalpy_ev": 4.320}
{"bond": "C-O", "radicals_formed": "C=CC[O] + O=[C]CCCO", "bond_dissociation_enthalpy_ev": 4.369}
{"bond": "O-H", "radicals_formed": "C=CCOC(=O)CCC[O] + [H]", "bond_dissociation_enthalpy_ev": 4.558}
{"bond": "C-H", "radicals_formed": "C=[C]COC(=O)CCCO + [H]", "bond_dissociation_enthalpy_ev": 4.753}
{"bond": "C-H", "radicals_formed": "[CH]=CCOC(=O)CCCO + [H]", "bond_dissociation_enthalpy_ev": 4.843}

### C=CCOC(=O)CCCl

{"bond": "C-O", "radicals_formed": "[CH2]C=C + [O]C(=O)CCCl", "bond_dissociation_enthalpy_ev": 3.264}
{"bond": "C-H", "radicals_formed": "C=C[CH]OC(=O)CCCl + [H]", "bond_dissociation_enthalpy_ev": 3.623}
{"bond": "C-Cl", "radicals_formed": "[CH2]CC(=O)OCC=C + [Cl]", "bond_dissociation_enthalpy_ev": 3.652}
{"bond": "C-C", "radicals_formed": "[CH2]C(=O)OCC=C + [CH2]Cl", "bond_dissociation_enthalpy_ev": 3.670}
{"bond": "C-C", "radicals_formed": "C=CCO[C]=O + [CH2]CCl", "bond_dissociation_enthalpy_ev": 4.018}
{"bond": "C-H", "radicals_formed": "C=CCOC(=O)[CH]CCl + [H]", "bond_dissociation_enthalpy_ev": 4.129}
{"bond": "C-H", "radicals_formed": "C=CCOC(=O)C[CH]Cl + [H]", "bond_dissociation_enthalpy_ev": 4.250}
{"bond": "C-C", "radicals_formed": "[CH]=C + [CH2]OC(=O)CCCl", "bond_dissociation_enthalpy_ev": 4.322}
{"bond": "C-O", "radicals_formed": "C=CC[O] + O=[C]CCCl", "bond_dissociation_enthalpy_ev": 4.362}
{"bond": "C-H", "radicals_formed": "C=[C]COC(=O)CCCl + [H]", "bond_dissociation_enthalpy_ev": 4.760}
{"bond": "C-H", "radicals_formed": "[CH]=CCOC(=O)CCCl + [H]", "bond_dissociation_enthalpy_ev": 4.830}